Enthalpies of homolysis, calculated (gas phase, 298.15 K, ±2 kJ/mol)

CC(C)(C)c1cccc(S)n1:

bond: radicals formed, enthalpy of homolysis (kJ/mol)
- C-C: [CH3] + C[C](C)c1cccc(S)n1, 321.2
- C-S: CC(C)(C)c1ccc[c]n1 + [SH], 353.5
- S-H: CC(C)(C)c1cccc([S])n1 + [H], 359.7
- C-C: C[C](C)C + Sc1ccc[c]n1, 405.1
- C-H: [CH2]C(C)(C)c1cccc(S)n1 + [H], 428.2
- C-H: CC(C)(C)c1c[c]cc(S)n1 + [H], 468.1
- C-H: CC(C)(C)c1[c]ccc(S)n1 + [H], 471.6
- C-H: CC(C)(C)c1cc[c]c(S)n1 + [H], 476.5

CC(C)c1cccc(C(C)(C)C)n1:

- C-C: C[C](C)c1cccc(C(C)C)n1 + [CH3], 319.4
- C-C: [CH3] + C[CH]c1cccc(C(C)(C)C)n1, 324.4
- C-H: C[C](C)c1cccc(C(C)(C)C)n1 + [H], 363.6
- C-C: CC(C)c1ccc[c]n1 + C[C](C)C, 400.5
- C-C: C[CH]C + CC(C)(C)c1ccc[c]n1, 407.6
- C-H: [CH2]C(C)(C)c1cccc(C(C)C)n1 + [H], 427.8
- C-H: [CH2]C(C)c1cccc(C(C)(C)C)n1 + [H], 428.1
- C-H: CC(C)c1c[c]cc(C(C)(C)C)n1 + [H], 466.2
- C-H: CC(C)c1cc[c]c(C(C)(C)C)n1 + [H], 468.6
- C-H: CC(C)c1[c]ccc(C(C)(C)C)n1 + [H], 473.1